**Electron affinities of radicals, computed (isolated molecules, 298.15 K, ±0.02 eV)**

{"radical": "CCN1CCN(C[NH])CC1", "anion": "CCN1CCN(C[NH-])CC1", "electron_affinity_ev": 1.108}
{"radical": "[O]N=CCC=O", "anion": "O=CCC=N[O-]", "electron_affinity_ev": 1.979}
{"radical": "NC(=O)N1CC(CO)[CH]C1=O", "anion": "NC(=O)N1CC(CO)[CH-]C1=O", "electron_affinity_ev": 2.296}
{"radical": "O=C[CH]C=NO", "anion": "O=C[CH-]C=NO", "electron_affinity_ev": 2.340}
{"radical": "NC(=O)N1CC(C[O])CC1=O", "anion": "NC(=O)N1CC(C[O-])CC1=O", "electron_affinity_ev": 2.559}
{"radical": "NC(=O)c1ccc([S])cn1", "anion": "NC(=O)c1ccc([S-])cn1", "electron_affinity_ev": 2.969}
{"radical": "[NH]C(=O)N1CC(CO)CC1=O", "anion": "[NH-]C(=O)N1CC(CO)CC1=O", "electron_affinity_ev": 3.033}
{"radical": "[NH]C(=O)c1ccc(S)cn1", "anion": "[NH-]C(=O)c1ccc(S)cn1", "electron_affinity_ev": 3.057}